Molecules relaxed and distorted: computed positions (Å); atoms in the order of the SMILES, hydrogens last

CC#C/C=C(/O)COC(C)=O

Relaxed:
21
positions
C 2.992 -2.394 -2.103
C 2.576 -1.237 -1.318
C 2.229 -0.282 -0.661
C 1.869 0.847 0.125
C 0.610 1.300 0.253
O 0.368 2.391 1.016
C -0.551 0.685 -0.458
O -1.452 -0.021 0.432
C -2.335 0.722 1.103
C -3.320 -0.123 1.846
O -2.338 1.934 1.092
H 2.950 -2.178 -3.169
H 2.348 -3.249 -1.904
H 4.014 -2.676 -1.856
H 2.652 1.377 0.649
H -0.590 2.528 1.058
H -0.198 -0.075 -1.144
H -1.122 1.446 -0.990
H -3.792 0.468 2.622
H -2.830 -0.997 2.264
H -4.080 -0.467 1.144

1.638 eV higher:
21
positions
C 2.960 -2.390 -2.090
C 2.632 -1.235 -1.229
C 2.224 -0.334 -0.698
C 1.848 0.780 0.131
C 0.585 1.286 0.286
O 0.363 2.334 1.013
C -0.557 0.716 -0.509
O -1.463 -0.047 0.437
C -2.355 0.686 1.041
C -3.368 -0.168 1.858
O -2.360 1.964 1.089
H 2.959 -2.141 -3.251
H 2.349 -3.232 -1.939
H 3.981 -2.695 -1.897
H 2.703 1.373 0.754
H -0.534 2.537 1.040
H -0.249 -0.019 -1.154
H -1.155 1.447 -0.994
H -3.748 0.474 2.621
H -2.804 -1.014 2.206
H -4.009 -0.496 1.135

Nc1ccc(COC(=S)CC2CCC2)cc1

Relaxed:
33
positions
N 3.224 2.065 2.191
C 2.701 0.902 1.627
C 1.844 0.079 2.363
C 1.276 -1.040 1.777
C 1.540 -1.373 0.449
C 0.850 -2.538 -0.184
O -0.505 -2.159 -0.543
C -0.751 -1.654 -1.749
S 0.287 -1.592 -3.011
C -2.125 -1.053 -1.778
C -2.030 0.420 -1.400
C -3.332 1.200 -1.118
C -2.569 1.967 -0.015
C -1.550 0.808 0.017
C 2.401 -0.553 -0.280
C 2.975 0.569 0.299
H 3.293 2.049 3.194
H 4.074 2.391 1.765
H 1.621 0.325 3.394
H 0.609 -1.663 2.359
H 1.365 -2.890 -1.074
H 0.712 -3.352 0.522
H -2.759 -1.574 -1.057
H -2.543 -1.157 -2.776
H -1.433 0.943 -2.147
H -3.774 1.767 -1.935
H -4.088 0.542 -0.686
H -3.104 2.201 0.902
H -2.121 2.878 -0.408
H -0.496 1.039 0.158
H -1.842 0.045 0.741
H 2.612 -0.792 -1.313
H 3.637 1.199 -0.282

5.055 eV higher:
33
positions
N 3.235 1.977 2.164
C 2.728 0.883 1.625
C 1.845 0.081 2.437
C 1.167 -0.964 1.782
C 1.568 -1.369 0.427
C 0.888 -2.675 -0.184
O -0.493 -2.178 -0.500
C -0.621 -1.552 -1.721
S 0.128 -1.564 -3.041
C -2.143 -1.117 -1.755
C -2.008 0.350 -1.402
C -3.435 1.201 -1.097
C -2.705 1.974 0.023
C -1.573 0.759 -0.067
C 2.298 -0.695 -0.299
C 3.072 0.492 0.239
H 3.439 2.037 3.136
H 4.042 2.412 1.769
H 1.630 0.376 3.490
H 0.628 -1.680 2.374
H 1.384 -2.879 -1.016
H 0.746 -3.332 0.486
H -2.757 -1.671 -1.015
H -2.499 -1.161 -2.889
H -1.563 0.959 -2.176
H -3.663 1.835 -1.929
H -4.076 0.404 -0.668
H -2.997 2.216 0.958
H -2.066 2.803 -0.453
H -0.556 1.020 0.111
H -1.761 0.037 0.778
H 2.641 -0.845 -1.409
H 3.561 1.209 -0.273

COC[C@@H]1C=CCC[C@H]1F

Relaxed:
23
positions
C 3.019 -1.454 -0.279
O 1.691 -0.986 -0.255
C 1.477 -0.099 0.820
C 0.044 0.398 0.773
C -0.940 -0.734 0.904
C -2.075 -0.815 0.209
C -2.506 0.225 -0.784
C -1.703 1.514 -0.627
C -0.236 1.187 -0.492
F 0.499 2.375 -0.446
H 3.118 -2.109 -1.139
H 3.727 -0.625 -0.374
H 3.256 -2.014 0.630
H 1.659 -0.613 1.773
H 2.169 0.748 0.754
H -0.079 1.086 1.617
H -0.680 -1.524 1.599
H -2.719 -1.675 0.347
H -2.387 -0.171 -1.796
H -3.570 0.434 -0.666
H -1.853 2.175 -1.479
H -2.025 2.046 0.271
H 0.120 0.630 -1.360

1.331 eV higher:
23
positions
C 2.972 -1.519 -0.317
O 1.719 -0.948 -0.310
C 1.465 -0.054 0.775
C 0.047 0.437 0.774
C -0.958 -0.704 0.868
C -2.100 -0.784 0.173
C -2.494 0.285 -0.893
C -1.680 1.454 -0.624
C -0.262 1.206 -0.472
F 0.495 2.392 -0.375
H 3.074 -2.140 -1.158
H 3.754 -0.626 -0.400
H 3.233 -2.022 0.630
H 1.708 -0.607 1.816
H 2.169 0.795 0.778
H -0.071 1.092 1.641
H -0.688 -1.483 1.649
H -2.740 -1.648 0.364
H -2.383 -0.106 -1.785
H -3.569 0.427 -0.645
H -1.874 2.145 -1.517
H -2.015 2.106 0.316
H 0.109 0.653 -1.274